Bond strengths, computed (isolated molecules, 298.15 K, ±0.6 kcal/mol):

**C=CC1CCCC(OS(C)(=O)=O)C1**

bond	radicals formed	bond dissociation enthalpy (kcal/mol)
C-C	[CH]=C + CS(=O)(=O)OC1C[CH]CCC1	99.9
C-O	C=CC1C[CH]CCC1 + CS([O])(=O)=O	90.3
O-S	C=CC1CCCC([O])C1 + C[S](=O)=O	82.7
C-S	C=CC1CCCC(O[S](=O)=O)C1 + [CH3]	78.0
C-H	[CH]=CC1CCCC(OS(C)(=O)=O)C1 + [H]	110.9
C-H	C=[C]C1CCCC(OS(C)(=O)=O)C1 + [H]	108.0
C-H	C=C[C]1CCCC(OS(C)(=O)=O)C1 + [H]	83.8
C-H	C=CC1[CH]CCC(OS(C)(=O)=O)C1 + [H]	99.5
C-H	C=CC1C[CH]CC(OS(C)(=O)=O)C1 + [H]	99.2
C-H	C=CC1CC[CH]C(OS(C)(=O)=O)C1 + [H]	99.8
C-H	C=CC1CCC[C](OS(C)(=O)=O)C1 + [H]	99.5
C-H	[CH2]S(=O)(=O)OC1CCCC(C=C)C1 + [H]	105.0
C-H	C=CC1[CH]C(OS(C)(=O)=O)CCC1 + [H]	99.8

**C=CC1CCCC(S)C1**

bond	radicals formed	bond dissociation enthalpy (kcal/mol)
C-C	[CH]=C + SC1C[CH]CCC1	99.7
C-S	C=CC1C[CH]CCC1 + [SH]	74.9
C-H	[CH]=CC1CCCC(S)C1 + [H]	111.4
C-H	C=[C]C1CCCC(S)C1 + [H]	108.1
C-H	C=C[C]1CCCC(S)C1 + [H]	83.9
C-H	C=CC1[CH]CCC(S)C1 + [H]	99.6
C-H	C=CC1C[CH]CC(S)C1 + [H]	98.9
C-H	C=CC1CC[CH]C(S)C1 + [H]	98.8
C-H	C=CC1CCC[C](S)C1 + [H]	93.1
S-H	C=CC1CCCC([S])C1 + [H]	87.7
C-H	C=CC1[CH]C(S)CCC1 + [H]	99.2

**C=CC1CCCC(c2ccccc2)C1**

bond	radicals formed	bond dissociation enthalpy (kcal/mol)
C-C	[CH]=C + [CH]1CCCC(c2ccccc2)C1	99.9
C-C	C=CC1C[CH]CCC1 + [c]1ccccc1	101.9
C-H	[CH]=CC1CCCC(c2ccccc2)C1 + [H]	111.0
C-H	C=[C]C1CCCC(c2ccccc2)C1 + [H]	107.8
C-H	C=C[C]1CCCC(c2ccccc2)C1 + [H]	83.6
C-H	C=CC1[CH]CCC(c2ccccc2)C1 + [H]	99.5
C-H	C=CC1C[CH]CC(c2ccccc2)C1 + [H]	98.9
C-H	C=CC1CC[CH]C(c2ccccc2)C1 + [H]	99.0
C-H	C=CC1CCC[C](c2ccccc2)C1 + [H]	88.8
C-H	C=CC1CCCC(c2[c]cccc2)C1 + [H]	112.4
C-H	C=CC1CCCC(c2c[c]ccc2)C1 + [H]	112.3
C-H	C=CC1CCCC(c2cc[c]cc2)C1 + [H]	112.8
C-H	C=CC1[CH]C(c2ccccc2)CCC1 + [H]	99.3